## Enthalpies of homolysis of CC(C)C1CCNCC1N(N)C=NO (calculated, gas phase, 298.15 K, some bonds left out, from a machine-learned potential, ±0.6 kcal/mol)

{"bond": "C-C", "radicals_formed": "[CH3] (methyl radical) + C[CH]C1CCNCC1N(N)C=NO", "enthalpy_of_homolysis_kcal_per_mol": 89.8}
{"bond": "C-N", "radicals_formed": "CC(C)C1[CH]CNCC1 + N[N]C=NO", "enthalpy_of_homolysis_kcal_per_mol": 63.6}
{"bond": "N-N", "radicals_formed": "CC(C)C1CCNCC1[N]C=NO + [NH2] (amino radical)", "enthalpy_of_homolysis_kcal_per_mol": 53.7}
{"bond": "C-N", "radicals_formed": "CC(C)C1CCNCC1[N]N + [CH]=NO", "enthalpy_of_homolysis_kcal_per_mol": 80.6}
{"bond": "N-O", "radicals_formed": "CC(C)C1CCNCC1N(N)C=[N] + [OH] (hydroxyl radical)", "enthalpy_of_homolysis_kcal_per_mol": 63.6}
{"bond": "C-H", "radicals_formed": "[CH2]C(C)C1CCNCC1N(N)C=NO + [H] (hydrogen atom)", "enthalpy_of_homolysis_kcal_per_mol": 101.0}
{"bond": "C-H", "radicals_formed": "C[C](C)C1CCNCC1N(N)C=NO + [H] (hydrogen atom)", "enthalpy_of_homolysis_kcal_per_mol": 94.9}
{"bond": "C-H", "radicals_formed": "CC(C)[C]1CCNCC1N(N)C=NO + [H] (hydrogen atom)", "enthalpy_of_homolysis_kcal_per_mol": 97.3}
{"bond": "C-H", "radicals_formed": "CC(C)C1[CH]CNCC1N(N)C=NO + [H] (hydrogen atom)", "enthalpy_of_homolysis_kcal_per_mol": 101.8}
{"bond": "C-H", "radicals_formed": "CC(C)C1C[CH]NCC1N(N)C=NO + [H] (hydrogen atom)", "enthalpy_of_homolysis_kcal_per_mol": 94.8}
{"bond": "N-H", "radicals_formed": "CC(C)C1CC[N]CC1N(N)C=NO + [H] (hydrogen atom)", "enthalpy_of_homolysis_kcal_per_mol": 97.6}
{"bond": "C-H", "radicals_formed": "CC(C)C1CCN[CH]C1N(N)C=NO + [H] (hydrogen atom)", "enthalpy_of_homolysis_kcal_per_mol": 92.5}
{"bond": "C-H", "radicals_formed": "CC(C)C1CCNC[C]1N(N)C=NO + [H] (hydrogen atom)", "enthalpy_of_homolysis_kcal_per_mol": 96.6}
{"bond": "N-H", "radicals_formed": "CC(C)C1CCNCC1N([NH])C=NO + [H] (hydrogen atom)", "enthalpy_of_homolysis_kcal_per_mol": 81.2}
{"bond": "C-H", "radicals_formed": "CC(C)C1CCNCC1N(N)[C]=NO + [H] (hydrogen atom)", "enthalpy_of_homolysis_kcal_per_mol": 106.0}
{"bond": "O-H", "radicals_formed": "CC(C)C1CCNCC1N(N)C=N[O] + [H] (hydrogen atom)", "enthalpy_of_homolysis_kcal_per_mol": 86.7}